# Bond strengths of CC(C)N1CCC(N(C)C)C1 (computed, gas phase, 298.15 K, ±0.02 eV)

| bond | radicals formed | bond dissociation enthalpy (eV) |
| --- | --- | --- |
| C-N | C[CH]C (isopropyl radical) + CN(C)C1CC[N]C1 | 3.347 |
| C-N | CC(C)N1C[CH]CC1 + C[N]C | 3.359 |
| C-N | C[N]C1CCN(C(C)C)C1 + [CH3] (methyl radical) | 3.390 |
| C-C | [CH3] (methyl radical) + C[CH]N1CCC(N(C)C)C1 | 3.550 |
| C-H | CC(C)N1[CH]CC(N(C)C)C1 + [H] (hydrogen atom) | 3.934 |
| C-H | C[C](C)N1CCC(N(C)C)C1 + [H] (hydrogen atom) | 3.959 |
| C-H | CC(C)N1CC[C](N(C)C)C1 + [H] (hydrogen atom) | 3.961 |
| C-H | CC(C)N1[CH]C(N(C)C)CC1 + [H] (hydrogen atom) | 3.975 |
| C-H | [CH2]N(C)C1CCN(C(C)C)C1 + [H] (hydrogen atom) | 4.034 |
| C-H | CC(C)N1C[CH]C(N(C)C)C1 + [H] (hydrogen atom) | 4.272 |
| C-H | [CH2]C(C)N1CCC(N(C)C)C1 + [H] (hydrogen atom) | 4.413 |